Geometry, calculated (isolated molecules, Å, at the energy minimum):

CC(=O)N/C=C(/O)CC1CCC1, C9H15NO2

27
CC(=O)N/C=C(/O)CC1CCC1
H 0.1828 -1.3985 -0.7404
H 3.6790 -1.5755 0.5243
C 1.1219 -1.0327 -1.1615
H 0.9153 -0.5402 -2.1085
C 1.1833 0.4980 0.9852
H -4.8997 0.0851 0.7956
O -3.5342 2.0127 -0.3272
H -4.1938 -0.6973 -0.6134
C -3.0945 0.9663 0.1130
H -1.4687 -0.0991 0.7466
C -0.8282 1.8057 0.1775
H 2.6447 0.4034 -0.5841
H 2.9828 -1.9450 -1.8580
H 1.8871 -3.1676 -1.1906
C 2.6216 -1.5959 0.2705
O 1.3615 2.7119 0.1736
N -1.7716 0.7924 0.4025
C 2.2070 -2.1312 -1.1175
C 1.9329 -0.2630 -0.0951
H 0.4763 -0.1743 1.4770
H 0.8862 3.4436 -0.2278
C -3.9654 -0.2419 0.3490
H 2.0734 -2.1046 1.0653
H -3.4957 -0.9870 0.9881
H -1.2646 2.7039 -0.2349
C 0.4774 1.6935 0.4384
H 1.8831 0.8374 1.7525

Rotational constants (GHz): 1.361, 0.483, 0.389

CC(=O)N/C=C(\O)CC1CCC1, C9H15NO2

27
CC(=O)N/C=C(\O)CC1CCC1
C 1.4526 -0.6430 0.3061
H 3.9893 0.3000 3.1835
C -2.4039 1.1729 -2.5980
H -2.2362 1.6739 -3.5485
H 3.2439 -0.5222 1.3249
C -0.5743 -1.3262 -0.9381
H -0.2739 1.1403 -2.0895
O -0.6099 -1.1042 1.4261
C -1.6603 -0.3062 -1.2287
H -3.3112 1.5670 -2.1433
H -0.2485 -0.4825 2.0963
H -1.7421 -0.7674 -3.3602
C 0.1599 -1.0057 0.3250
H -2.3783 -0.2922 -0.4085
C -1.2404 1.1372 -1.5821
H 1.9696 -0.6025 -0.6391
H -1.2238 1.8754 -0.7840
H 3.0261 1.6952 3.7089
H 2.7807 0.1316 4.4711
C 1.9031 0.3288 2.5512
C -2.3988 -0.3717 -2.5837
H 0.1288 -1.3615 -1.7723
H -3.3529 -0.8927 -2.6245
N 2.2662 -0.3147 1.4213
C 3.0101 0.6230 3.5287
O 0.7454 0.6660 2.7918
H -1.0211 -2.3185 -0.8345

Rotational constants (GHz): 2.283, 0.403, 0.391

CC(=O)N/C=C(/O)CF, C5H8FNO2

17
CC(=O)N/C=C(/O)CF
C 2.8479 0.1500 0.9580
O 1.0530 -0.4522 2.4193
H 3.4708 -0.6359 1.3758
H -2.2511 1.1563 -2.1210
H 3.0268 0.2276 -0.1121
C -1.6655 0.2594 -1.9216
H -3.2191 -0.6014 0.6986
H 0.8673 0.2339 -0.6530
C -0.8354 -0.2372 0.4436
C -1.7883 -0.1199 -0.4823
H -1.0807 -0.5201 1.4579
N 0.5329 -0.0242 0.2564
H -2.0297 -0.5498 -2.5539
F -0.3491 0.5191 -2.2736
C 1.4097 -0.1451 1.2965
O -3.1174 -0.3488 -0.2217
H 3.1279 1.0882 1.4332

Rotational constants (GHz): 2.790, 0.907, 0.690